# Bond dissociation enthalpy by substituent, computed (isolated molecules, 298.15 K, ±0.5 kcal/mol)

substituent: molecule; product; bond dissociation enthalpy (kcal/mol)
tert-butyl: C=CCCCCC(C)(C)C; [CH2]CC=C + [CH2]CC(C)(C)C; 88.5
aminomethyl: C=CCCCCCN; [CH2]CC=C + [CH2]CCN; 88.9
benzyl: C=CCCCCCc1ccccc1; [CH2]CC=C + [CH2]CCc1ccccc1; 89.3
chloro: C=CCCCCCl; [CH2]CC=C + [CH2]CCl; 89.4
acetoxy: C=CCCCCOC(C)=O; [CH2]CC=C + [CH2]COC(C)=O; 90.5

acetyl: COC(=O)CC(O)C(C)=O; [CH2]C(=O)OC + CC(=O)[CH]O; 68.7
4-methylphenyl: COC(=O)CC(O)c1ccc(C)cc1; [CH2]C(=O)OC + Cc1ccc([CH]O)cc1; 73.6
carbamoyl: COC(=O)CC(O)C(N)=O; [CH2]C(=O)OC + NC(=O)[CH]O; 75.6
2-hydroxyethyl: COC(=O)CC(O)CCO; [CH2]C(=O)OC + O[CH]CCO; 84.8
H: COC(=O)CCO; [CH2]C(=O)OC + [CH2]O; 85.4

silyl: OCC([SiH3])Cl; [OH] + [CH2]C([SiH3])Cl; 93.9
H: OCCCl; [OH] + [CH2]CCl; 94.9
dimethylphosphino: CP(C)C(Cl)CO; [CH2]C(Cl)P(C)C + [OH]; 95.0
2-hydroxyethyl: OCCC(Cl)CO; [CH2]C(Cl)CCO + [OH]; 95.6
carbamoyl: NC(=O)C(Cl)CO; [CH2]C(Cl)C(N)=O + [OH]; 97.1